# Calculated bond lengths and angles (gas phase, atoms numbered as in the SMILES, hydrogens last)

## NCNS(=O)(=O)c1cccc(C(N)=O)c1

{"bond": "N1-C2", "length_angstrom": 1.434}
{"bond": "C2-N3", "length_angstrom": 1.475}
{"bond": "N3-S4", "length_angstrom": 1.631}
{"bond": "S4=O5", "length_angstrom": 1.425}
{"bond": "S4=O6", "length_angstrom": 1.426}
{"bond": "S4-C7", "length_angstrom": 1.766}
{"bond": "C7:C8", "length_angstrom": 1.390}
{"bond": "C8:C9", "length_angstrom": 1.392}
{"bond": "C9:C10", "length_angstrom": 1.388}
{"bond": "C10:C11", "length_angstrom": 1.395}
{"bond": "C11-C12", "length_angstrom": 1.498}
{"bond": "C12-N13", "length_angstrom": 1.363}
{"bond": "C12=O14", "length_angstrom": 1.216}
{"bond": "C11:C15", "length_angstrom": 1.391}
{"bond": "C15:C7", "length_angstrom": 1.391}

{"angle": "N1-C2-N3", "value_degrees": 113.4}
{"angle": "C2-N3-S4", "value_degrees": 120.1}
{"angle": "N3-S4-O5", "value_degrees": 106.7}
{"angle": "N3-S4-O6", "value_degrees": 105.9}
{"angle": "N3-S4-C7", "value_degrees": 106.3}
{"angle": "O5-S4-O6", "value_degrees": 122.5}
{"angle": "O5-S4-C7", "value_degrees": 107.1}
{"angle": "O6-S4-C7", "value_degrees": 107.3}
{"angle": "S4-C7-C8", "value_degrees": 119.9}
{"angle": "S4-C7-C15", "value_degrees": 118.9}
{"angle": "C8-C7-C15", "value_degrees": 121.2}
{"angle": "C7-C8-C9", "value_degrees": 119.1}
{"angle": "C8-C9-C10", "value_degrees": 120.2}
{"angle": "C9-C10-C11", "value_degrees": 120.4}

## NCNS(=O)(=O)c1cccc(C=O)c1

{"bond": "N1-C2", "length_angstrom": 1.434}
{"bond": "C2-N3", "length_angstrom": 1.475}
{"bond": "N3-S4", "length_angstrom": 1.630}
{"bond": "S4=O5", "length_angstrom": 1.425}
{"bond": "S4=O6", "length_angstrom": 1.425}
{"bond": "S4-C7", "length_angstrom": 1.768}
{"bond": "C7:C8", "length_angstrom": 1.391}
{"bond": "C8:C9", "length_angstrom": 1.393}
{"bond": "C9:C10", "length_angstrom": 1.387}
{"bond": "C10:C11", "length_angstrom": 1.396}
{"bond": "C11-C12", "length_angstrom": 1.481}
{"bond": "C12=O13", "length_angstrom": 1.209}
{"bond": "C11:C14", "length_angstrom": 1.391}
{"bond": "C14:C7", "length_angstrom": 1.391}

{"angle": "N1-C2-N3", "value_degrees": 113.6}
{"angle": "C2-N3-S4", "value_degrees": 120.3}
{"angle": "N3-S4-O5", "value_degrees": 106.0}
{"angle": "N3-S4-O6", "value_degrees": 106.7}
{"angle": "N3-S4-C7", "value_degrees": 106.3}
{"angle": "O5-S4-O6", "value_degrees": 122.6}
{"angle": "O5-S4-C7", "value_degrees": 107.4}
{"angle": "O6-S4-C7", "value_degrees": 106.8}
{"angle": "S4-C7-C8", "value_degrees": 119.5}
{"angle": "S4-C7-C14", "value_degrees": 119.7}
{"angle": "C8-C7-C14", "value_degrees": 120.8}
{"angle": "C7-C8-C9", "value_degrees": 119.6}
{"angle": "C8-C9-C10", "value_degrees": 120.1}
{"angle": "C9-C10-C11", "value_degrees": 120.0}